**Isomers of C9H11NOS, calculated (gas phase, 298.15 K, ±0.2 kcal/mol)**

isomer                    ΔH relative to the lowest isomer listed (kcal/mol)
CS/C=C\[C@@H](O)c1ccncc1  0.0
CS/C=C/[C@@H](O)c1ccncc1  0.8